A distorted molecule: computed positions (Å) and forces (kcal/mol/Å, ±0.2); atoms in the order of the SMILES, hydrogens last

# COP(=O)(OC)c1ccc(OC(C)=O)cc1

Energy above the relaxed shape: 23.1 kcal/mol

atom	x (Å)	y (Å)	z (Å)	Fx (kcal/mol/Å)	Fy (kcal/mol/Å)	Fz (kcal/mol/Å)
C1	4.047	0.905	2.361	53.1	-47.9	-46.1
O2	2.816	0.926	1.622	11.0	1.0	3.9
P3	2.216	-0.447	1.137	-0.1	-4.9	-1.8
O4	3.109	-1.352	0.416	-1.1	0.5	-0.2
O5	1.670	-1.032	2.510	0.0	0.7	0.1
C6	1.200	-2.387	2.509	-0.1	-0.1	0.0
C7	0.789	0.060	0.199	0.8	-0.2	0.0
C8	-0.177	0.911	0.740	-0.6	0.5	0.4
C9	-1.289	1.267	-0.009	0.5	-0.5	-0.9
C10	-1.425	0.764	-1.295	0.1	0.1	0.5
O11	-2.518	1.197	-2.037	0.7	0.0	0.5
C12	-3.417	0.254	-2.443	-0.4	-0.8	-0.3
C13	-4.507	0.899	-3.240	-0.2	0.2	-0.4
O14	-3.323	-0.911	-2.180	0.2	0.5	0.0
C15	-0.478	-0.082	-1.852	-0.3	0.5	0.1
C16	0.633	-0.433	-1.096	0.0	0.0	-0.1
H17	4.387	1.933	2.418	4.0	-2.7	-4.2
H18	3.874	0.513	3.359	3.3	-5.3	-2.6
H19	5.004	0.112	1.687	-70.5	58.5	50.6
H20	1.969	-3.048	2.119	0.0	0.0	0.0
H21	0.298	-2.471	1.904	0.0	0.1	0.0
H22	0.973	-2.636	3.540	0.0	0.1	0.0
H23	-0.057	1.295	1.743	-0.1	0.0	0.1
H24	-2.048	1.927	0.385	-0.2	0.2	0.2
H25	-4.080	1.386	-4.114	-0.1	-0.1	0.2
H26	-4.994	1.666	-2.640	0.0	0.0	-0.1
H27	-5.226	0.147	-3.543	0.2	0.0	0.1
H28	-0.612	-0.459	-2.854	-0.1	-0.2	-0.2
H29	1.390	-1.089	-1.502	0.0	-0.1	0.0

Bond to hydrogen, length, relaxed length, force on H away from its neighbour:
C1–H17 1.084 1.084 -1.5
C1–H18 1.086 1.086 -1.0
C1–H19 1.414 1.088 -104.7
C6–H20 1.086 1.086 0.0
C6–H21 1.089 1.089 0.0
C6–H22 1.085 1.085 0.0
C8–H23 1.081 1.081 0.1
C9–H24 1.080 1.080 0.3
C13–H25 1.088 1.088 -0.2
C13–H26 1.089 1.089 -0.1
C13–H27 1.084 1.084 -0.2
C15–H28 1.079 1.079 0.3
C16–H29 1.081 1.081 0.1